Calculated conformers of CC#CCC(=O)OC(=O)CCC (gas phase, atoms numbered as in the SMILES, hydrogens last, from a machine-learned potential, ±0.1 kcal/mol):

conformer  shape                                                                                           relative energy (kcal/mol)
1          C3-C4-C5-O6 -143°; C4-C5-O7-C8 44°; C5-O7-C8-O9 20°; O7-C8-C10-C11 -165°; C8-C10-C11-C12 70°    0.00
2          C3-C4-C5-O6 143°; C4-C5-O7-C8 -46°; C5-O7-C8-O9 -19°; O7-C8-C10-C11 56°; C8-C10-C11-C12 60°     0.61
3          C3-C4-C5-O6 142°; C4-C5-O7-C8 -45°; C5-O7-C8-O9 -18°; O7-C8-C10-C11 70°; C8-C10-C11-C12 -179°   0.89
4          C3-C4-C5-O6 142°; C4-C5-O7-C8 -44°; C5-O7-C8-O9 -19°; O7-C8-C10-C11 70°; C8-C10-C11-C12 -180°   0.90
5          C3-C4-C5-O6 -3°; C4-C5-O7-C8 -170°; C5-O7-C8-O9 -148°; O7-C8-C10-C11 152°; C8-C10-C11-C12 -68°  1.59